Interaction energies, calculated (isolated molecules, molecules kept rigid in the shapes that they have in contact, zero with the same shapes far apart, ±0.004 eV)

CC(=C=O)C=O and methane, C, C···C

| distance (Å) | energy (eV) |
| --- | --- |
| 3.32 | -0.025 |
| 3.52 | -0.056 |
| 3.72 | -0.062 |
| 3.92 | -0.058 |
| 4.12 | -0.050 |
| 4.42 | -0.038 |
| 4.72 | -0.027 |
| 5.22 | -0.015 |
| 5.72 | -0.008 |
| 6.72 | -0.003 |
| 7.72 | -0.002 |
| 9.72 | 0.000 |

COC(=O)CCl and thiophene, c1ccsc1, C···S

| distance (Å) | energy (eV) |
| --- | --- |
| 3.06 | -0.117 |
| 3.26 | -0.217 |
| 3.46 | -0.241 |
| 3.66 | -0.228 |
| 3.86 | -0.201 |
| 4.16 | -0.157 |
| 4.46 | -0.118 |
| 4.96 | -0.073 |
| 5.46 | -0.046 |
| 6.46 | -0.020 |
| 7.46 | -0.010 |
| 9.46 | -0.004 |

C#C/C(C)=C/F and dimethylamine, CNC, H···N

| distance (Å) | energy (eV) |
| --- | --- |
| 1.77 | -0.077 |
| 1.97 | -0.181 |
| 2.17 | -0.204 |
| 2.37 | -0.192 |
| 2.57 | -0.167 |
| 2.87 | -0.126 |
| 3.17 | -0.092 |
| 3.67 | -0.055 |
| 4.17 | -0.033 |
| 5.17 | -0.014 |
| 6.17 | -0.007 |
| 8.17 | -0.002 |

C[C@@H](N)CCl and dimethylamine, CNC, N···H

| distance (Å) | energy (eV) |
| --- | --- |
| 1.83 | -0.138 |
| 2.03 | -0.247 |
| 2.23 | -0.272 |
| 2.43 | -0.258 |
| 2.63 | -0.227 |
| 2.93 | -0.176 |
| 3.23 | -0.131 |
| 3.73 | -0.078 |
| 4.23 | -0.047 |
| 5.23 | -0.019 |
| 6.23 | -0.009 |
| 8.23 | -0.003 |

O=C=NCCF and ethylene, C=C, C···C

| distance (Å) | energy (eV) |
| --- | --- |
| 3.06 | -0.062 |
| 3.26 | -0.109 |
| 3.46 | -0.120 |
| 3.66 | -0.114 |
| 3.86 | -0.101 |
| 4.16 | -0.079 |
| 4.46 | -0.060 |
| 4.96 | -0.037 |
| 5.46 | -0.023 |
| 6.46 | -0.010 |
| 7.46 | -0.005 |
| 9.46 | -0.002 |

formamide, NC=O and uracil, O=c1cc[nH]c(=O)[nH]1, O···H

| distance (Å) | energy (eV) |
| --- | --- |
| 1.36 | -0.270 |
| 1.56 | -0.713 |
| 1.76 | -0.808 |
| 1.96 | -0.758 |
| 2.16 | -0.659 |
| 2.46 | -0.505 |
| 2.76 | -0.379 |
| 3.26 | -0.238 |
| 3.76 | -0.157 |
| 4.76 | -0.078 |
| 5.76 | -0.044 |
| 7.76 | -0.019 |